**Conformers, computed (isolated molecules, atoms numbered as in the SMILES, hydrogens last, machine-learned potential, ±0.004 eV)**

**Cn1c(C(=O)O[C@@](C)(C(=O)CS)[Si](C)(C)C)nnc1C(F)(F)F**

conformer: shape | relative energy (eV)
1: N2-C3-C4-O5 3°; C3-C4-O6-C7 175°; C4-O6-C7-C8 -68°; O6-C7-C9-O10 -158°; C7-C9-C11-S12 133° | 0.000
2: N2-C3-C4-O5 -11°; C3-C4-O6-C7 171°; C4-O6-C7-C8 68°; O6-C7-C9-O10 -169°; C7-C9-C11-S12 67° | 0.008
3: N2-C3-C4-O5 -10°; C3-C4-O6-C7 -177°; C4-O6-C7-C8 -72°; O6-C7-C9-O10 26°; C7-C9-C11-S12 -156° | 0.026
4: N2-C3-C4-O5 8°; C3-C4-O6-C7 -172°; C4-O6-C7-C8 44°; O6-C7-C9-O10 -174°; C7-C9-C11-S12 -80° | 0.048
5: N2-C3-C4-O5 -10°; C3-C4-O6-C7 -177°; C4-O6-C7-C8 -72°; O6-C7-C9-O10 28°; C7-C9-C11-S12 -164° | 0.089

**Cn1c([C@@H](O)[C@@H]2NCC[C@@H]([Si](C)(C)C)N2)cnc1NO**

1: N2-C3-C4-O5 -55°; C3-C4-O5-H25 158°; C3-C4-C6-N7 -175°; C9-C10-Si11-C12 52°; N17-C18-N19-O20 103°; C4 on C6 axial; Si11 on C10 equatorial; hydrogen bond O5-H···N7 2.11 Å | 0.000
2: N2-C3-C4-O5 -48°; C3-C4-O5-H25 157°; C3-C4-C6-N7 -173°; C9-C10-Si11-C12 53°; N17-C18-N19-O20 6°; C4 on C6 axial; Si11 on C10 equatorial; hydrogen bond O5-H···N7 2.10 Å; hydrogen bond O20-H···N17 1.99 Å | 0.049
3: N2-C3-C4-O5 -61°; C3-C4-O5-H25 -61°; C3-C4-C6-N7 172°; C9-C10-Si11-C12 50°; N17-C18-N19-O20 114°; C4 on C6 axial; Si11 on C10 equatorial | 0.116
4: N2-C3-C4-O5 -65°; C3-C4-O5-H25 -63°; C3-C4-C6-N7 163°; C9-C10-Si11-C12 48°; N17-C18-N19-O20 107°; C4 on C6 axial; Si11 on C10 equatorial | 0.156
5: N2-C3-C4-O5 47°; C3-C4-O5-H25 103°; C3-C4-C6-N7 -73°; C9-C10-Si11-C12 45°; N17-C18-N19-O20 111°; C4 on C6 equatorial; Si11 on C10 axial; hydrogen bond O5-H···N7 2.13 Å | 0.195

**Cn1c([C@@H](O)[C@@H]2NCC[C@H]([Si](C)(C)C)N2)cnc1NO**

1: N2-C3-C4-O5 66°; C3-C4-O5-H25 155°; C3-C4-C6-N7 -171°; C9-C10-Si11-C12 -57°; N17-C18-N19-O20 111°; C4 on C6 equatorial; Si11 on C10 equatorial; hydrogen bond O5-H···N7 2.11 Å | 0.000
2: N2-C3-C4-O5 -47°; C3-C4-O5-H25 159°; C3-C4-C6-N7 -177°; C9-C10-Si11-C12 66°; N17-C18-N19-O20 9°; C4 on C6 equatorial; Si11 on C10 equatorial; hydrogen bond O5-H···N7 2.16 Å; hydrogen bond O20-H···N17 2.01 Å | 0.033
3: N2-C3-C4-O5 50°; C3-C4-O5-H25 85°; C3-C4-C6-N7 -71°; C9-C10-Si11-C12 168°; N17-C18-N19-O20 -7°; C4 on C6 equatorial; Si11 on C10 equatorial; hydrogen bond O5-H···N7 2.14 Å; hydrogen bond O20-H···N17 2.01 Å | 0.050
4: N2-C3-C4-O5 54°; C3-C4-O5-H25 87°; C3-C4-C6-N7 56°; C9-C10-Si11-C12 50°; N17-C18-N19-O20 -111°; C4 on C6 equatorial; Si11 on C10 equatorial; hydrogen bond O5-H···N15 2.13 Å | 0.058
5: N2-C3-C4-O5 140°; C3-C4-O5-H25 -37°; C3-C4-C6-N7 54°; C9-C10-Si11-C12 65°; N17-C18-N19-O20 110°; C4 on C6 equatorial; Si11 on C10 equatorial | 0.069

**Cn1c([C@@H](O)[C@H]2NCC[C@H]([Si](C)(C)C)N2)cnc1NO**

1: N2-C3-C4-O5 169°; C3-C4-O5-H25 84°; C3-C4-C6-N7 171°; C9-C10-Si11-C12 81°; N17-C18-N19-O20 -103°; C4 on C6 equatorial; Si11 on C10 axial; hydrogen bond O5-H···N15 2.16 Å | 0.000
2: N2-C3-C4-O5 165°; C3-C4-O5-H25 86°; C3-C4-C6-N7 170°; C9-C10-Si11-C12 -41°; N17-C18-N19-O20 111°; C4 on C6 equatorial; Si11 on C10 axial; hydrogen bond O5-H···N15 2.13 Å | 0.008
3: N2-C3-C4-O5 -40°; C3-C4-O5-H25 99°; C3-C4-C6-N7 -80°; C9-C10-Si11-C12 66°; N17-C18-N19-O20 113°; C4 on C6 axial; Si11 on C10 equatorial; hydrogen bond O5-H···N7 2.09 Å | 0.098
4: N2-C3-C4-O5 54°; C3-C4-O5-H25 85°; C3-C4-C6-N7 -67°; C9-C10-Si11-C12 67°; N17-C18-N19-O20 111°; hydrogen bond O5-H···N7 2.19 Å | 0.103
5: N2-C3-C4-O5 45°; C3-C4-O5-H25 102°; C3-C4-C6-N7 167°; C9-C10-Si11-C12 61°; N17-C18-N19-O20 112°; C4 on C6 equatorial; Si11 on C10 axial; hydrogen bond O5-H···N15 2.08 Å | 0.107

**Cn1c(/C=N/c2ncco2)nc2c(N)cccc21**

1: N2-C3-C4-N5 1°; C4-N5-C6-N7 8°; C12-C13-N14-H25 -19° | 0.000
2: N2-C3-C4-N5 -1°; C4-N5-C6-N7 180°; C12-C13-N14-H25 -19° | 0.048
3: N2-C3-C4-N5 -180°; C4-N5-C6-N7 -1°; C12-C13-N14-H25 -154° | 0.231

**Cn1c(/C=N\c2ncco2)nc2c(N)cccc21**

1: N2-C3-C4-N5 38°; C4-N5-C6-N7 42°; C12-C13-N14-H25 20° | 0.000
2: N2-C3-C4-N5 38°; C4-N5-C6-N7 42°; C12-C13-N14-H25 -154° | 0.005
3: N2-C3-C4-N5 172°; C4-N5-C6-N7 -93°; C12-C13-N14-H25 154° | 0.090